**Isomers, computed (isolated molecules, 298.15 K)**

C13H17N (±0.2 kcal/mol):

isomer	enthalpy above the lowest of these (kcal/mol)
C=C[C@@H](Cc1ccccc1)N/C=C\C	0.0
C=C[C@@H](Cc1ccccc1)N/C=C/C	0.6

C10H7NO3 (±0.6 kcal/mol):

isomer	enthalpy above the lowest of these (kcal/mol)
O=C(O)c1ncccc1-c1ccco1	0.0
N#CCC(=O)C(=O)Oc1ccccc1	11.3
O=[N+]([O-])c1ccc(-c2ccccc2)o1	72.1
C#CCC(=O)c1cccc([N+](=O)[O-])c1	98.8

C11H10BrN5O5S (±0.3 kcal/mol):

isomer	enthalpy above the lowest of these (kcal/mol)
C[C@@H]1N[C@@H](Br)Sc2nn(C(=O)[C@@H](O)c3ncc([N+](=O)[O-])o3)cc21	0.0
C[C@@H]1N[C@H](Br)Sc2nn(C(=O)[C@@H](O)c3ncc([N+](=O)[O-])o3)cc21	1.2
C[C@@H]1N[C@H](Br)Sc2nn(C(=O)[C@H](O)c3ncc([N+](=O)[O-])o3)cc21	1.2
C[C@@H]1N[C@@H](Br)Sc2nn(C(=O)[C@H](O)c3ncc([N+](=O)[O-])o3)cc21	1.6

C13H17N3O5 (±0.3 kcal/mol):

isomer	enthalpy above the lowest of these (kcal/mol)
NC(=O)[C@@]1(OC(=O)c2cocn2)CCCC[C@H](/C=N/O)C1	0.0
NC(=O)[C@@]1(OC(=O)c2cocn2)CCCC[C@H](/C=N\O)C1	0.3
NC(=O)[C@@]1(OC(=O)c2cocn2)CCCC[C@@H](/C=N/O)C1	0.4
NC(=O)[C@@]1(OC(=O)c2cocn2)CCCC[C@@H](/C=N\O)C1	1.0

C14H17NO2 (±0.3 kcal/mol):

isomer	enthalpy above the lowest of these (kcal/mol)
C=C[C@@H](Cc1ccccc1)O/C=C\NC(C)=O	0.0
C=C[C@@H](Cc1ccccc1)O/C=C/NC(C)=O	4.2

C14H27FN2OS (±0.3 kcal/mol):

isomer	enthalpy above the lowest of these (kcal/mol)
CC(C)[C@@H]1C[C@@H](S[C@]2(F)CCCCNC2)C[C@H]1NO	0.0
CC(C)[C@@H]1C[C@@H](S[C@]2(F)CCCCNC2)C[C@@H]1NO	0.3
CC(C)[C@@H]1C[C@@H](S[C@@]2(F)CCCCNC2)C[C@H]1NO	1.1
CC(C)[C@@H]1C[C@@H](S[C@@]2(F)CCCCNC2)C[C@@H]1NO	3.2

C3H7FS2 (±0.3 kcal/mol):

isomer	enthalpy above the lowest of these (kcal/mol)
CSSCCF	0.0
CSC[C@@H](F)S	2.7
CS[C@@H](F)CS	2.8
CSCSCF	6.8

C11H14O2S (±0.6 kcal/mol):

isomer	enthalpy above the lowest of these (kcal/mol)
CC(=O)O[C@@H](S)Cc1ccc(C)cc1	0.0
COCCC(=S)c1ccc(OC)cc1	44.7